Deprotonation enthalpies (calculated, isolated molecules, 298.15 K, ±1.7 kJ/mol)

N=C(N)CCN

ion formed: atom; deprotonation enthalpy (kJ/mol)
- N=C([NH-])CCN: N; 1523

N=C(N)CCl

- N=C([NH-])CCl: N; 1506